## Computed acidities (isolated molecules, 298.15 K, ±0.02 eV)

### NC(C(=O)OCF)C(F)(F)F

| ion formed | atom | deprotonation enthalpy (eV) |
| --- | --- | --- |
| N[C-](C(=O)OCF)C(F)(F)F | C | 15.013 |
| [NH-]C(C(=O)OCF)C(F)(F)F | N | 15.989 |

### NC(C(=O)OCF)C1CC1

| ion formed | atom | deprotonation enthalpy (eV) |
| --- | --- | --- |
| N[C-](C(=O)OCF)C1CC1 | C | 15.624 |
| [NH-]C(C(=O)OCF)C1CC1 | N | 16.475 |

### NC(C(=O)OCO)C(F)(F)F

| ion formed | atom | deprotonation enthalpy (eV) |
| --- | --- | --- |
| N[C-](C(=O)OCO)C(F)(F)F | C | 15.069 |
| [NH-]C(C(=O)OCO)C(F)(F)F | N | 16.030 |

### NC(C(=O)OCO)C1CC1

| ion formed | atom | deprotonation enthalpy (eV) |
| --- | --- | --- |
| [NH-]C(C(=O)OCO)C1CC1 | N | 16.522 |

### NC(C(=O)OCO)c1ccccc1

| ion formed | atom | deprotonation enthalpy (eV) |
| --- | --- | --- |
| N[C-](C(=O)OCO)c1ccccc1 | C | 15.055 |
| [NH-]C(C(=O)OCO)c1ccccc1 | N | 16.315 |

### NC(C(=O)OCS)[N+](=O)[O-]

| ion formed | atom | deprotonation enthalpy (eV) |
| --- | --- | --- |
| N[C-](C(=O)OCS)[N+](=O)[O-] | C | 14.572 |
| NC(C(=O)OC[S-])[N+](=O)[O-] | S | 14.651 |

### NC(C(=O)OCS)c1ccccc1

| ion formed | atom | deprotonation enthalpy (eV) |
| --- | --- | --- |
| NC(C(=O)OC[S-])c1ccccc1 | S | 14.827 |
| N[C-](C(=O)OCS)c1ccccc1 | C | 15.132 |
| [NH-]C(C(=O)OCS)c1ccccc1 | N | 16.345 |

### NC(C(=O)OC[N+](=O)[O-])c1ccccc1

| ion formed | atom | deprotonation enthalpy (eV) |
| --- | --- | --- |
| N[C-](C(=O)OC[N+](=O)[O-])c1ccccc1 | C | 14.854 |
| NC(C(=O)O[CH-][N+](=O)[O-])c1ccccc1 | C | 15.122 |
| [NH-]C(C(=O)OC[N+](=O)[O-])c1ccccc1 | N | 16.054 |